# Computed conformers of C=C/C=C(\CCO)C(=O)Cl (isolated molecules, atoms numbered as in the SMILES, hydrogens last, ±0.4 kJ/mol)

conformer	shape	energy above the lowest (kJ/mol)
1	C1-C2-C3-C4 -179°; C3-C4-C5-C6 -94°; C4-C5-C6-O7 65°; C5-C6-O7-H19 -68°; C3-C4-C8-O9 176°	0.00
2	C1-C2-C3-C4 -176°; C3-C4-C5-C6 -95°; C4-C5-C6-O7 67°; C5-C6-O7-H19 -171°; C3-C4-C8-O9 177°	1.62
3	C1-C2-C3-C4 179°; C3-C4-C5-C6 -92°; C4-C5-C6-O7 179°; C5-C6-O7-H19 172°; C3-C4-C8-O9 174°	5.18
4	C1-C2-C3-C4 -179°; C3-C4-C5-C6 -92°; C4-C5-C6-O7 64°; C5-C6-O7-H19 -68°; C3-C4-C8-O9 -4°	6.49
5	C1-C2-C3-C4 -180°; C3-C4-C5-C6 88°; C4-C5-C6-O7 -179°; C5-C6-O7-H19 -70°; C3-C4-C8-O9 9°	9.90